Enthalpies of isomers, calculated (isolated molecules, 298.15 K)

C17H17N3O2 (±0.014 eV)

isomer: enthalpy above the lowest of these (eV)
CC(=O)c1cnncc1/N=C\c1ccc2c(c1)CCCCO2: 0.129
CC(=O)c1cnncc1/N=C/c1ccc2c(c1)CCCCO2: 0.000

C10H16O2 (±0.01 eV)

C=CC[C@H]1C(=O)OC[C@@H]1C(C)C: 0.000
C=CC[C@H]1C(=O)OC[C@H]1C(C)C: 0.060

C10H12O (±0.009 eV)

C/C=C\c1cccc(OC)c1: 0.087
C/C=C/c1cccc(OC)c1: 0.000

C9H14O3 (±0.01 eV)

CC(=O)[C@H]1C[C@H](C(C)C)C(=O)O1: 0.008
CC(=O)[C@H]1C[C@@H](C(C)C)C(=O)O1: 0.000

C2H7NO3Si (±0.014 eV)

CON([SiH3])C(=O)O: 3.812
NC(=O)[SiH2]OCO: 1.618
N[SiH2]OCC(=O)O: 0.567
NC(=O)CO[SiH2]O: 0.000

C15H16O (±0.011 eV)

C=C/C=C(/C(=O)C(=C)C)c1ccc(C)cc1: 0.019
C=C/C=C(\C(=O)C(=C)C)c1ccc(C)cc1: 0.000

C8H15N5O2 (±0.03 eV)

C[C@H](CCCO)/C(Cc1nn[nH]n1)=N/O: 2.739
CCn1c(C)nnc1N(CN)C(=O)OC: 0.000
CCN(CNc1ncn[nH]1)COC(C)=O: 0.208

C6H7NO6 (±0.02 eV)

COC(=O)CC(=O)O/N=C/C(=O)O: 0.640
CC(=O)O/C=N\OC(=O)CC(=O)O: 0.370
O=C(O)C/C=C\C(=O)OC[N+](=O)[O-]: 2.097
CC(=O)O[C@H](O)/C=C/C(=O)[N+](=O)[O-]: 2.668
O=C(O)CC(=O)/C=C/[C@H](O)[N+](=O)[O-]: 2.454
COC(=O)C(=O)/C=C/[C@H](O)[N+](=O)[O-]: 3.154
C=C[C@H](OC(=O)C[N+](=O)[O-])C(=O)O: 2.404
O=C(C[C@H]1CO1)OC(=O)C[N+](=O)[O-]: 3.364
COC(=O)CC(=O)C(=O)C[N+](=O)[O-]: 2.668
COC(=O)[C@H]1C[C@H]([N+](=O)[O-])C(=O)O1: 2.131
CC(=O)CC(=O)OC(=O)C[N+](=O)[O-]: 2.124
O=C(O)C/C=N\OC(=O)CC(=O)O: 0.000